Relaxed molecules, computed positions (bohr). Atoms in the order of the SMILES, hydrogens last

Positions:
C1 3.708 2.270 3.298
C2 2.727 2.236 1.242
C3 1.464 2.196 -1.213
C4 -1.399 2.037 -0.904
Cl5 -2.805 2.271 -3.987
C6 -2.291 -0.366 0.414
C7 -1.484 -2.748 -0.882
C8 0.101 -4.419 0.134
H9 4.598 2.310 5.095
H10 1.938 3.897 -2.270
H11 2.117 0.575 -2.305
H12 -2.078 3.680 0.125
H13 -1.534 -0.329 2.333
H14 -4.347 -0.289 0.546
H15 -2.246 -3.082 -2.752
H16 0.903 -4.124 1.993
H17 0.632 -6.118 -0.864

Bonds of each atom but hydrogen, with their lengths:
C1: C2 2.278, H9 2.006
C2: C1 2.278, C3 2.761
C3: C2 2.761, C4 2.884, H10 2.058, H11 2.061
C4: C3 2.884, Cl5 3.397, C6 2.882, H12 2.054
Cl5: C4 3.397
C6: C4 2.882, C7 2.829, H13 2.063, H14 2.062
C7: C6 2.829, C8 2.517, H15 2.047
C8: C7 2.517, H16 2.046, H17 2.041

Double bond: C7=C8
Triple bond: C1#C2

SMILES: C#CC[C@@H](Cl)CC=C

---

Positions:
O1 -3.399 5.582 -10.062
C2 -3.085 7.446 -8.803
O3 -2.748 9.757 -9.823
C4 -3.067 7.566 -5.958
C5 -2.993 5.015 -4.759
C6 -1.370 4.381 -2.920
C7 -1.319 1.923 -1.728
C8 0.304 1.292 0.132
C9 0.356 -1.159 1.326
C10 1.986 -1.765 3.185
C11 2.174 -4.189 4.489
C12 4.039 -4.503 6.336
C13 4.323 -6.767 7.631
C14 2.713 -8.760 7.076
Cl15 3.040 -11.597 8.671
C16 0.835 -8.508 5.256
C17 0.577 -6.238 3.980
H18 -2.823 9.534 -11.633
H19 -4.782 8.591 -5.421
H20 -1.485 8.737 -5.357
H21 -4.342 3.636 -5.442
H22 -0.002 5.763 -2.261
H23 -2.673 0.533 -2.392
H24 1.657 2.684 0.792
H25 -1.005 -2.536 0.650
H26 3.320 -0.331 3.794
H27 5.293 -2.946 6.762
H28 5.773 -6.992 9.050
H29 -0.402 -10.081 4.855
H30 -0.891 -6.068 2.570

Bonds of each atom but hydrogen, with their lengths:
O1: C2 2.271
C2: O1 2.271, O3 2.548, C4 2.848
O3: C2 2.548, H18 1.825
C4: C2 2.848, C5 2.820, H19 2.069, H20 2.058
C5: C4 2.820, C6 2.533, H21 2.046
C6: C5 2.533, C7 2.732, H22 2.053
C7: C6 2.732, C8 2.548, H23 2.051
C8: C7 2.548, C9 2.727, H24 2.050
C9: C8 2.727, C10 2.546, H25 2.051
C10: C9 2.546, C11 2.759, H26 2.051
C11: C10 2.759, C12 2.644, C17 2.647
C12: C11 2.644, C13 2.624, H27 2.044
C13: C12 2.624, C14 2.621, H28 2.041
C14: C13 2.621, Cl15 3.271, C16 2.627
Cl15: C14 3.271
C16: C14 2.627, C17 2.617, H29 2.041
C17: C11 2.647, C16 2.617, H30 2.043

Double bonds: O1=C2, C5=C6, C7=C8, C9=C10
Aromatic bonds: C11:C12, C11:C17, C12:C13, C13:C14, C14:C16, C16:C17

SMILES: O=C(O)C/C=C/C=C/C=C/c1ccc(Cl)cc1